## Calculated reaction enthalpies from bond strengths (gas phase, 298.15 K, bond dissociation enthalpies in kJ/mol, ±2 kJ/mol)

OCC=CC=Cc1ccncc1 + CCl -> Cc1ccncc1 + OCC=CC=CCl: ΔH 8 kJ/mol
  broken: C-C in OCC=CC=Cc1ccncc1 492, C-Cl in CCl 350
  formed: C-C in Cc1ccncc1 432, C-Cl in OCC=CC=CCl 402

CC(=O)OC=CC1CC1CN + F -> CC(=O)OC=CC1CC1F + CN: ΔH 68 kJ/mol
  broken: C-C in CC(=O)OC=CC1CC1CN 387, F-H in F 570
  formed: C-F in CC(=O)OC=CC1CC1F 501, C-H in CN 388